Geometry and vibrations, calculated (isolated molecules, Å, at the energy minimum):

COCCN(C=O)CP(C)C, C7H16NO2P:

27
COCCN(C=O)CP(C)C
H 0.204 -2.708 -1.107
O 1.635 2.016 2.041
H 0.296 0.583 -3.370
H -1.932 -0.320 1.988
H 0.488 -1.922 1.088
H 1.323 2.912 -1.428
H 0.980 0.606 3.351
H 2.579 1.844 -2.088
H -0.701 1.750 -2.487
C -0.266 0.749 -2.452
C -0.324 1.184 0.297
C -0.864 -0.544 2.036
P 0.849 0.538 -1.005
C 0.898 1.106 2.375
H -1.156 -3.676 -0.477
H -1.412 -2.559 -1.836
H -1.336 0.927 -0.011
C -0.871 -2.710 -0.906
H -0.609 -0.745 3.077
H 2.510 2.165 -0.344
O -1.219 -1.651 -0.040
C -0.592 -1.789 1.216
H -0.993 -2.667 1.738
N -0.106 0.614 1.616
H -0.227 2.268 0.370
C 1.914 2.013 -1.241
H -1.068 0.014 -2.400

Harmonic vibrations (cm^-1): 33, 64, 69, 102, 119, 138, 179, 197, 206, 220, 224, 241, 274, 310, 325, 350, 391, 426, 551, 644, 685, 718, 727, 785, 834, 862, 879, 926, 944, 972, 994, 1022, 1048, 1106, 1168, 1188, 1194, 1219, 1266, 1289, 1295, 1312, 1327, 1331, 1395, 1425, 1430, 1443, 1464, 1470, 1476, 1477, 1480, 1484, 1486, 1500, 1507, 1518, 1738, 2982, 2984, 3002, 3023, 3026, 3028, 3046, 3053, 3065, 3102, 3109, 3110, 3128, 3130, 3138, 3144
Zero-point energy: 607 kJ/mol
Entropy at 298.15 K (vibrations below 60 cm^-1 counted as 60): 493.5 J/(mol K)
Rotational constants (GHz): 1.044, 0.853, 0.525

NS(=O)(=O)c1cc(/C(F)=C\OC(=O)c2cnc[nH]2)ccn1, C11H9FN4O4S:

30
NS(=O)(=O)c1cc(/C(F)=C\OC(=O)c2cnc[nH]2)ccn1
O 1.493 0.078 -3.884
N 0.963 2.254 -1.028
H -2.235 1.012 4.138
N 1.650 4.040 -2.155
O 0.261 0.445 3.971
C 1.715 2.948 -2.966
H 0.401 -0.317 0.312
C 1.195 3.582 -1.003
C -0.193 -1.088 0.759
N -1.487 -1.783 2.669
O -0.023 1.573 1.768
H 0.922 -2.001 -3.103
C -1.156 -3.267 0.802
C -1.660 -2.959 2.064
F -0.032 -3.839 -1.636
H -2.211 2.077 2.809
H 1.020 4.171 -0.120
N -1.995 1.161 3.171
S -0.493 0.675 2.787
H 0.611 1.723 -0.245
C 0.611 -1.702 -2.114
O 0.751 -0.382 -1.790
C -0.764 -0.894 1.997
C -0.411 -2.309 0.116
C 0.093 -2.560 -1.228
C 1.295 1.821 -2.295
H -1.348 -4.234 0.363
H -2.241 -3.691 2.608
C 1.212 0.460 -2.784
H 2.056 3.004 -3.984

Harmonic vibrations (cm^-1): 19, 34, 50, 59, 69, 97, 104, 117, 146, 162, 181, 196, 247, 259, 281, 293, 335, 352, 371, 400, 414, 438, 476, 484, 499, 536, 583, 602, 603, 614, 657, 665, 701, 727, 748, 761, 820, 861, 869, 873, 879, 902, 911, 928, 931, 983, 998, 1010, 1077, 1083, 1119, 1129, 1145, 1159, 1165, 1186, 1205, 1258, 1268, 1273, 1318, 1332, 1371, 1379, 1399, 1438, 1469, 1486, 1508, 1581, 1589, 1596, 1648, 1717, 1812, 3190, 3225, 3236, 3267, 3270, 3318, 3556, 3586, 3680
Zero-point energy: 546 kJ/mol
Entropy at 298.15 K (vibrations below 60 cm^-1 counted as 60): 588.9 J/(mol K)
Rotational constants (GHz): 0.347, 0.229, 0.143

Cc1nc(CCN)cnc1F, C7H10FN3:

21
Cc1nc(CCN)cnc1F
N -0.508 -0.700 -0.441
N 2.426 0.734 1.392
H 1.480 0.895 1.714
F -3.545 1.071 0.024
C 2.449 -0.361 0.424
H 2.968 0.490 2.210
H 1.976 -1.280 0.786
C 1.758 0.067 -0.866
C -1.795 -0.471 -0.217
H 0.450 2.500 -0.750
H 1.843 -0.734 -1.601
H -3.189 -1.554 0.990
N -1.496 1.901 -0.377
H -3.528 -1.615 -0.729
C 0.303 0.355 -0.643
H 2.253 0.955 -1.256
C -2.246 0.856 -0.197
H 3.491 -0.591 0.204
C -2.725 -1.619 0.007
C -0.197 1.647 -0.603
H -2.167 -2.547 -0.070

Harmonic vibrations (cm^-1): 33, 71, 93, 125, 165, 223, 248, 280, 328, 385, 452, 465, 504, 529, 590, 644, 704, 781, 790, 856, 881, 920, 940, 988, 1014, 1062, 1069, 1114, 1168, 1193, 1199, 1236, 1298, 1317, 1344, 1382, 1409, 1421, 1444, 1462, 1480, 1490, 1503, 1519, 1605, 1634, 1661, 3005, 3051, 3058, 3088, 3115, 3118, 3161, 3198, 3503, 3588
Zero-point energy: 448 kJ/mol
Entropy at 298.15 K (vibrations below 60 cm^-1 counted as 60): 427.8 J/(mol K)
Rotational constants (GHz): 2.167, 0.684, 0.595

C[C@H](CCCC[C@H]1CC[C@H]2CCN[C@@H]12)c1nnnc2ccccc12, C20H28N4:

52
C[C@H](CCCC[C@H]1CC[C@H]2CCN[C@@H]12)c1nnnc2ccccc12
H 2.105 4.642 1.652
C 1.181 -2.356 3.298
H -2.853 -0.671 0.398
H 2.923 1.225 -0.721
H -0.723 0.530 -0.329
H 1.743 0.186 -2.565
C -0.855 -3.146 -2.824
C 1.339 1.125 -2.176
C -0.083 -1.830 3.237
C -0.255 -0.495 2.811
H -2.902 1.134 -1.241
C 2.300 -1.571 2.938
H 1.418 3.953 3.128
H -2.511 -3.994 -1.665
H -0.997 -3.498 -3.845
C -1.798 -2.054 -0.905
H 0.361 4.354 1.775
C 2.146 -0.274 2.518
H 1.994 3.424 -0.474
C 1.539 2.575 1.451
H -0.962 -2.399 3.506
H 1.756 1.917 -2.803
C -0.186 1.121 -2.323
H 3.290 -2.002 2.993
C -2.868 -0.981 -0.648
H 1.330 -3.376 3.622
H -1.560 -2.602 0.007
N -1.742 1.204 2.376
H -0.162 -3.831 -2.314
C -0.920 0.203 -1.356
C -2.149 -3.036 -2.035
C -0.549 -1.286 -1.431
H 1.470 0.444 -0.154
N -0.396 -1.761 -2.812
H -3.872 -1.346 -0.869
C 1.343 3.968 2.041
C -2.438 0.191 -1.529
H -0.442 0.826 -3.342
H 3.009 0.310 2.237
H 2.541 2.225 1.703
N -0.723 2.016 1.983
H 0.356 2.819 -0.306
C 1.832 1.291 -0.741
C 1.400 2.596 -0.079
N -1.532 -0.004 2.763
H -2.919 -2.602 -2.675
H 0.338 -1.512 -0.825
H -2.679 -0.005 -2.577
C 0.849 0.289 2.446
C 0.526 1.600 2.003
H -0.571 2.135 -2.189
H 0.558 -1.673 -3.134

Harmonic vibrations (cm^-1): 7, 16, 42, 45, 57, 71, 102, 111, 158, 167, 169, 189, 202, 216, 236, 259, 276, 282, 300, 330, 384, 394, 403, 445, 452, 460, 472, 512, 532, 551, 554, 580, 594, 606, 627, 688, 694, 714, 737, 780, 798, 803, 825, 836, 838, 869, 883, 891, 893, 904, 920, 930, 942, 946, 956, 961, 978, 984, 1000, 1011, 1021, 1032, 1037, 1039, 1058, 1063, 1074, 1089, 1097, 1111, 1114, 1131, 1153, 1162, 1166, 1173, 1184, 1202, 1214, 1218, 1231, 1236, 1242, 1254, 1274, 1280, 1290, 1302, 1308, 1313, 1318, 1324, 1329, 1349, 1352, 1355, 1359, 1360, 1372, 1389, 1396, 1399, 1405, 1410, 1417, 1430, 1439, 1462, 1486, 1490, 1493, 1496, 1500, 1501, 1505, 1509, 1510, 1524, 1524, 1558, 1617, 1660, 2950, 2964, 3017, 3019, 3027, 3032, 3035, 3038, 3043, 3047, 3051, 3055, 3057, 3065, 3073, 3080, 3086, 3091, 3092, 3102, 3112, 3117, 3139, 3189, 3201, 3214, 3217, 3542
Zero-point energy: 1200 kJ/mol
Entropy at 298.15 K (vibrations below 60 cm^-1 counted as 60): 629.2 J/(mol K)
Rotational constants (GHz): 0.320, 0.207, 0.172

CC(=O)C[C@H]1CC[C@@H](Cc2ccccc2)C1, C15H20O:

36
CC(=O)C[C@H]1CC[C@@H](Cc2ccccc2)C1
H 0.752 -1.555 2.305
C 2.496 4.182 0.007
H -0.482 -3.948 1.146
H -3.234 -5.422 -0.910
H -1.651 -5.860 -0.209
O -3.074 -3.045 -0.065
H 2.688 2.325 -1.051
C 0.110 1.442 -1.129
C -0.724 -3.328 0.275
H -0.115 -1.273 -1.407
C 1.076 -0.053 0.725
C 0.642 2.727 -0.556
H -0.892 0.819 0.657
C 2.005 3.017 -0.575
H 3.557 4.389 -0.017
C -0.604 -1.856 0.615
C 0.262 4.801 0.639
H 0.004 -3.607 -0.493
H -1.285 3.428 0.074
H 1.529 -2.180 0.866
H -1.393 -1.604 1.326
H 2.005 5.983 1.069
C 1.626 5.076 0.618
C -0.222 3.636 0.057
H -0.810 1.639 -1.684
C 0.765 -1.484 1.218
H -0.422 5.494 1.107
H -1.766 -0.831 -0.938
C -2.101 -3.757 -0.186
H -1.726 -5.103 -1.791
C -0.741 -0.914 -0.580
H 0.832 1.028 -1.838
H 1.327 0.631 1.534
H 1.932 -0.067 0.046
C -0.170 0.398 -0.051
C -2.195 -5.128 -0.806

Harmonic vibrations (cm^-1): 17, 33, 40, 50, 56, 78, 113, 127, 144, 208, 248, 314, 345, 351, 401, 411, 428, 473, 479, 546, 578, 618, 629, 656, 712, 765, 779, 812, 832, 844, 856, 860, 883, 910, 927, 960, 984, 986, 988, 1002, 1003, 1019, 1026, 1050, 1074, 1082, 1108, 1134, 1148, 1161, 1173, 1176, 1198, 1203, 1233, 1234, 1258, 1278, 1285, 1301, 1311, 1324, 1337, 1344, 1360, 1364, 1374, 1395, 1395, 1418, 1454, 1474, 1486, 1487, 1490, 1491, 1496, 1517, 1533, 1632, 1654, 1774, 2993, 3009, 3014, 3025, 3032, 3042, 3042, 3046, 3058, 3073, 3088, 3106, 3110, 3112, 3162, 3165, 3169, 3184, 3193, 3206
Zero-point energy: 829 kJ/mol
Entropy at 298.15 K (vibrations below 60 cm^-1 counted as 60): 535.9 J/(mol K)
Rotational constants (GHz): 1.685, 0.190, 0.182